Enthalpies of isomers, calculated (isolated molecules, 298.15 K, ±0.009 eV)

**C6H3ClN6O**

| isomer | relative enthalpy (eV) |
| --- | --- |
| Cl/C(=N\c1ncno1)c1ncncn1 | 0.006 |
| Cl/C(=N/c1ncno1)c1ncncn1 | 0.000 |

**C6H9NO2S**

| isomer | relative enthalpy (eV) |
| --- | --- |
| CC(=O)C/C=N\C(=O)CS | 0.045 |
| CC(=O)C/C=N/C(=O)CS | 0.000 |

**C8H8F2**

| isomer | relative enthalpy (eV) |
| --- | --- |
| FC(F)[C@H]1[C@H]2C=CC=C[C@H]21 | 0.043 |
| FC(F)[C@@H]1[C@H]2C=CC=C[C@H]21 | 0.000 |